Distorted molecules: calculated positions (Å) and forces (kcal/mol/Å, ±0.2); atoms in the order of the SMILES, hydrogens last

# N#CCNC(=O)CO

Energy above the relaxed shape: 151.4 kcal/mol

atom x y z Fx Fy Fz
N1 -2.515 2.460 0.062 -116.4 340.8 57.7
C2 -2.185 1.492 -0.230 101.5 -256.6 -13.1
C3 -1.825 0.244 0.271 48.8 -174.3 -77.1
N4 -0.317 -0.193 -0.271 -165.7 36.3 137.7
C5 0.573 -0.254 0.787 -9.5 -30.2 -247.6
O6 0.279 -0.554 1.840 -20.4 -14.9 178.5
C7 1.745 -0.574 -0.050 140.9 21.1 395.9
O8 1.795 -0.404 -1.208 57.6 57.6 -371.4
H9 -2.518 -0.439 -0.351 24.2 8.6 20.8
H10 -1.839 -0.320 1.284 -3.4 60.4 -24.1
H11 -0.118 -0.005 -1.168 23.4 25.9 -77.3
H12 2.493 0.328 0.643 -20.9 -46.5 -32.7
H13 2.128 -1.495 0.339 8.7 -20.3 10.6
H14 2.728 -0.332 -1.667 -68.8 -8.0 42.2

Bond to hydrogen, length, relaxed length, force on H away from its neighbour:
C3–H9 1.155 1.088 -30.8
C3–H10 1.160 1.088 -50.4
N4–H11 0.938 1.005 84.1
C7–H12 1.361 1.092 -58.9
C7–H13 1.071 1.091 24.4
O8–H14 1.042 0.958 -80.7

# C=C[C@@H](OC/C=C/F)OC(F)(F)F

Energy above the relaxed shape: 6.1 kcal/mol

atom x y z Fx Fy Fz
C1 2.114 2.239 1.226 0.7 -0.1 -0.8
C2 1.014 1.510 1.377 -1.2 0.0 0.6
C3 0.393 0.763 0.250 5.2 -1.0 0.0
O4 0.217 -0.546 0.630 -1.3 0.2 0.1
C5 -0.210 -1.403 -0.431 1.4 -1.0 -0.2
C6 -0.165 -2.804 0.063 0.4 0.7 -0.2
C7 -1.264 -3.538 0.119 -1.2 -0.6 0.1
F8 -1.244 -4.808 0.543 0.1 0.5 -0.3
O9 -0.926 1.328 -0.021 3.2 13.1 -9.3
C10 -1.048 2.001 -1.167 23.9 30.0 -2.7
F11 -0.089 3.111 -1.285 -51.2 -59.5 5.2
F12 -0.852 1.221 -2.243 5.4 13.5 6.8
F13 -2.272 2.494 -1.240 16.0 3.7 -0.3
H14 2.551 2.775 2.055 0.0 -0.1 0.1
H15 2.605 2.322 0.265 -0.4 0.2 0.3
H16 0.508 1.419 2.329 0.2 0.1 -0.2
H17 0.985 0.843 -0.667 -0.6 0.3 0.3
H18 0.463 -1.267 -1.284 -0.3 0.0 0.4
H19 -1.218 -1.133 -0.747 -0.8 0.2 -0.2
H20 0.781 -3.218 0.381 0.0 0.0 -0.1
H21 -2.255 -3.209 -0.163 0.5 -0.2 0.2

Bond to hydrogen, length, relaxed length, force on H away from its neighbour:
C1–H14 1.080 1.080 0.0
C1–H15 1.082 1.082 -0.4
C2–H16 1.082 1.082 -0.3
C3–H17 1.094 1.094 -0.6
C5–H18 1.095 1.095 -0.5
C5–H19 1.090 1.090 0.8
C6–H20 1.080 1.080 0.0
C7–H21 1.082 1.082 -0.6

# N#CC[C@@](N)(O)CCCO

Energy above the relaxed shape: 127.2 kcal/mol

atom x y z Fx Fy Fz
N1 -2.673 -0.467 2.744 -259.9 42.2 58.5
C2 -1.632 -0.638 2.518 337.3 -48.3 -87.4
C3 -0.072 -0.805 2.029 -47.7 178.2 78.5
C4 0.200 0.048 0.713 97.3 -130.0 111.8
N5 -0.061 1.360 0.819 -92.0 60.6 -42.0
O6 1.764 -0.290 0.545 -90.1 -3.4 66.7
C7 -0.534 -0.670 -0.219 -53.9 -54.2 -191.1
C8 0.099 -0.781 -1.833 254.9 185.4 261.0
C9 0.516 0.675 -2.347 -93.8 -20.8 -6.0
O10 1.431 1.474 -1.640 -35.0 -3.2 51.5
H11 0.169 -1.752 2.051 26.6 -110.9 -11.9
H12 0.587 -0.258 2.840 -33.4 -26.6 -26.8
H13 0.446 1.864 1.495 4.6 11.0 27.2
H14 -1.175 1.457 0.829 80.1 8.6 6.1
H15 1.770 0.231 -0.204 38.2 38.1 -73.5
H16 -1.571 -0.337 -0.320 2.0 17.1 -2.0
H17 -0.748 -1.719 -0.135 16.5 -13.6 29.6
H18 -0.441 -1.182 -2.393 -203.2 -139.0 -197.5
H19 1.086 -1.344 -1.758 -31.9 6.2 3.8
H20 -0.509 1.148 -2.337 19.2 5.6 2.8
H21 0.635 0.582 -3.423 30.2 6.8 -0.5
H22 0.886 1.738 -0.764 34.0 -9.8 -58.7

Bond to hydrogen, length, relaxed length, force on H away from its neighbour:
C3–H11 0.977 1.089 113.7
C3–H12 1.179 1.091 -49.4
N5–H13 0.984 1.013 26.7
N5–H14 1.118 1.013 -79.0
O6–H15 0.912 0.970 82.3
C7–H16 1.094 1.092 3.5
C7–H17 1.074 1.091 12.3
C8–H18 0.875 1.093 315.4
C8–H19 1.139 1.093 -30.5
C9–H20 1.129 1.094 -15.1
C9–H21 1.087 1.088 3.2
O10–H22 1.065 0.973 -68.1

# C=C[C@H](C[C@H](C=C)C(F)F)NC(C)=O

Energy above the relaxed shape: 11.3 kcal/mol

atom x y z Fx Fy Fz
C1 1.303 3.006 -1.318 25.5 58.8 31.6
C2 1.053 2.272 -0.255 -10.9 -19.3 -26.7
C3 0.525 0.910 -0.434 -35.5 -7.7 -33.3
C4 -0.935 0.815 0.042 1.4 -2.1 -2.3
C5 -1.502 -0.593 -0.008 -19.6 -12.0 1.8
C6 -1.553 -1.150 -1.402 11.0 -7.8 -5.3
C7 -0.883 -2.238 -1.815 -12.2 36.5 40.0
C8 -2.931 -0.618 0.618 61.3 29.6 13.6
F9 -3.745 0.148 -0.118 -18.5 6.5 -9.9
F10 -3.392 -1.859 0.638 -14.4 -18.6 3.8
N11 1.357 -0.061 0.154 48.0 -52.4 29.6
C12 1.584 -0.180 1.501 -11.6 -7.4 0.3
C13 2.555 -1.243 1.962 21.4 35.8 -25.7
O14 1.006 0.494 2.333 -5.8 12.1 1.1
H15 1.215 2.752 -2.327 -7.7 -18.9 -27.3
H16 1.693 4.015 -1.137 -4.3 -6.7 -5.5
H17 1.161 2.579 0.745 6.4 14.6 22.7
H18 0.501 0.652 -1.516 2.7 7.0 12.9
H19 -1.528 1.495 -0.558 -2.7 2.0 -6.2
H20 -1.000 1.162 1.053 1.2 6.1 15.1
H21 -0.880 -1.233 0.631 -3.7 -0.4 -3.3
H22 -2.135 -0.601 -2.135 -1.4 2.0 2.5
H23 -0.292 -2.786 -1.124 9.8 -11.3 9.1
H24 -0.898 -2.513 -2.808 -1.9 -16.7 -43.3
H25 -2.869 -0.175 1.640 -9.2 -12.8 -11.9
H26 1.930 -0.702 -0.405 -15.9 18.1 2.7
H27 3.426 -0.683 2.346 -6.4 -9.7 -1.3
H28 2.132 -1.806 2.745 -11.9 -14.6 18.9
H29 2.877 -1.857 1.140 4.7 -10.7 -3.7

Bond to hydrogen, length, relaxed length, force on H away from its neighbour:
C1–H15 1.044 1.083 31.6
C1–H16 1.097 1.081 -8.6
C2–H17 1.052 1.083 26.5
C3–H18 1.113 1.090 -14.2
C4–H19 1.084 1.092 6.2
C4–H20 1.071 1.088 16.2
C5–H21 1.098 1.092 -3.8
C6–H22 1.085 1.084 0.1
C7–H23 1.062 1.082 17.2
C7–H24 1.030 1.081 46.2
C8–H25 1.116 1.089 -16.5
N11–H26 1.026 1.003 -21.7
C13–H27 1.104 1.088 -10.4
C13–H28 1.053 1.088 26.6
C13–H29 1.075 1.088 10.3